Calculated reaction thermochemistry (gas phase, 298.15 K, from a machine-learned potential, ±0.8 kcal/mol)

{"reaction": "C#Cc1cccc(N(C)C)n1 + nitric acid (O[N+](=O)[O-]) -> C#Cc1nc(N(C)C)ccc1[N+](=O)[O-] + water (O)", "type": "nitration of the aromatic ring with nitric acid", "heat_of_reaction_kcal_per_mol": -26.3, "gibbs_energy_of_reaction_kcal_per_mol": -25.2}
{"reaction": "C#Cc1cccc(N(C)C)n1 + chlorine (ClCl) -> C#Cc1cc(Cl)cc(N(C)C)n1 + hydrogen chloride (Cl)", "type": "chlorination of the aromatic ring", "heat_of_reaction_kcal_per_mol": -29.6, "gibbs_energy_of_reaction_kcal_per_mol": -29.2}
{"reaction": "C#Cc1cccc(N(C)C)n1 + nitric acid (O[N+](=O)[O-]) -> C#Cc1cc([N+](=O)[O-])cc(N(C)C)n1 + water (O)", "type": "nitration of the aromatic ring with nitric acid", "heat_of_reaction_kcal_per_mol": -29.0, "gibbs_energy_of_reaction_kcal_per_mol": -27.9}
{"reaction": "C#Cc1cccc(N(C)C)n1 + chlorine (ClCl) -> C#Cc1cccc(N(C)CCl)n1 + hydrogen chloride (Cl)", "type": "chlorination of a saturated carbon", "heat_of_reaction_kcal_per_mol": -32.8, "gibbs_energy_of_reaction_kcal_per_mol": -31.6}